# Calculated bond lengths and angles (gas phase, atoms numbered as in the SMILES, hydrogens last)

## O=C(N[C@]12CCN[C@H]1CCO2)N1CCCNC1

bond: length (Å)
- O1=C2: 1.222
- C2-N3: 1.377
- N3-C4: 1.448
- C4-C5: 1.530
- C5-C6: 1.520
- C6-N7: 1.461
- N7-C8: 1.468
- C8-C9: 1.539
- C9-C10: 1.522
- C10-O11: 1.431
- C2-N12: 1.382
- N12-C13: 1.459
- C13-C14: 1.520
- C14-C15: 1.524
- C15-N16: 1.461
- N16-C17: 1.441
- C8-C4: 1.551
- C17-N12: 1.466
- O11-C4: 1.418

angle: value (degrees)
- O1-C2-N3: 122.2
- O1-C2-N12: 122.1
- N3-C2-N12: 115.7
- C2-N3-C4: 121.9
- N3-C4-C5: 109.6
- N3-C4-C8: 114.4
- N3-C4-O11: 112.9
- C5-C4-C8: 105.2
- C5-C4-O11: 107.5
- C8-C4-O11: 106.7
- C4-C5-C6: 102.2
- C5-C6-N7: 100.9
- C6-N7-C8: 106.4
- N7-C8-C9: 115.7

## O=C(N[C@]12CCN[C@@H]1CCO2)N1CCCNC1

bond: length (Å)
- O1=C2: 1.220
- C2-N3: 1.380
- N3-C4: 1.461
- C4-C5: 1.516
- C5-C6: 1.561
- C6-N7: 1.505
- N7-C8: 1.451
- C8-C9: 1.515
- C9-C10: 1.559
- C10-O11: 1.448
- C2-N12: 1.380
- N12-C13: 1.462
- C13-C14: 1.519
- C14-C15: 1.530
- C15-N16: 1.470
- N16-C17: 1.443
- C8-C4: 1.515
- C17-N12: 1.467
- O11-C4: 1.395

angle: value (degrees)
- O1-C2-N3: 122.5
- O1-C2-N12: 123.1
- N3-C2-N12: 114.4
- C2-N3-C4: 119.8
- N3-C4-C5: 111.5
- N3-C4-C8: 108.0
- N3-C4-O11: 110.9
- C5-C4-C8: 100.5
- C5-C4-O11: 121.2
- C8-C4-O11: 102.9
- C4-C5-C6: 100.3
- C5-C6-N7: 106.8
- C6-N7-C8: 102.8
- N7-C8-C9: 126.6